## Bond dissociation enthalpies (calculated, gas phase, 298.15 K, from a machine-learned potential, ±0.018 eV)

### CC(=O)SCCl

| bond | radicals formed | bond dissociation enthalpy (eV) |
| --- | --- | --- |
| C-H | [CH2]C(=O)SCCl + hydrogen atom, [H] | 4.217 |
| C-H | CC(=O)S[CH]Cl + hydrogen atom, [H] | 4.092 |
| C-C | methyl radical, [CH3] + O=[C]SCCl | 3.636 |
| C-Cl | [CH2]SC(C)=O + chlorine atom, [Cl] | 3.275 |
| C-S | acetyl radical, C[C]=O + [S]CCl | 3.246 |
| C-S | CC(=O)[S] + [CH2]Cl | 3.167 |

### CC(=O)SCF

| bond | radicals formed | bond dissociation enthalpy (eV) |
| --- | --- | --- |
| C-F | [CH2]SC(C)=O + fluorine atom, [F] | 4.517 |
| C-H | CC(=O)S[CH]F + hydrogen atom, [H] | 4.290 |
| C-H | [CH2]C(=O)SCF + hydrogen atom, [H] | 4.218 |
| C-C | methyl radical, [CH3] + O=[C]SCF | 3.606 |
| C-S | CC(=O)[S] + [CH2]F | 3.333 |
| C-S | acetyl radical, C[C]=O + FC[S] | 3.188 |

### CC(=O)SCOC(F)(F)F

| bond | radicals formed | bond dissociation enthalpy (eV) |
| --- | --- | --- |
| C-F | CC(=O)SCO[C](F)F + fluorine atom, [F] | 5.524 |
| C-O | CC(=O)SC[O] + F[C](F)F | 4.435 |
| C-H | [CH2]C(=O)SCOC(F)(F)F + hydrogen atom, [H] | 4.235 |
| C-H | CC(=O)S[CH]OC(F)(F)F + hydrogen atom, [H] | 4.228 |
| C-O | [CH2]SC(C)=O + [O]C(F)(F)F | 3.871 |
| C-C | methyl radical, [CH3] + O=[C]SCOC(F)(F)F | 3.649 |
| C-S | CC(=O)[S] + [CH2]OC(F)(F)F | 3.242 |
| C-S | acetyl radical, C[C]=O + FC(F)(F)OC[S] | 3.227 |